## Electron affinities of radicals (computed, gas phase, 298.15 K, from a machine-learned potential, ±3 kJ/mol)

radical,anion,electron affinity (kJ/mol)
C=Cc1cc(C(C)C)nc([N]C(C)=O)n1,C=Cc1cc(C(C)C)nc([N-]C(C)=O)n1,287
[CH2]C(=O)Nc1nc(C=C)cc(C(C)C)n1,C=Cc1cc(C(C)C)nc(NC([CH2-])=O)n1,191